# Calculated conformers (isolated molecules, atoms numbered as in the SMILES, hydrogens last, ±0.4 kJ/mol)

## C1CC[C@H]2C[C@H]3C[C@H]3C[C@H]2CC1

conformer	shape	energy above the lowest (kJ/mol)
1	differs in other angles	0.00
2	differs in other angles	7.23
3	differs in other angles	7.43
4	differs in other angles	27.14

## C1CC[C@H]2C[C@@H]3C[C@H]3C[C@@H]2CC1

conformer	shape	energy above the lowest (kJ/mol)
1	differs in other angles	0.00
2	differs in other angles	11.23

## C1CC[C@H]2C[C@@H]3C[C@@H]3C[C@H]2CC1

conformer	shape	energy above the lowest (kJ/mol)
1	differs in other angles	0.00
2	differs in other angles	5.63
3	differs in other angles	7.05
4	differs in other angles	12.46
5	differs in other angles	18.92

## CC(=O)[C@]1(CN)C[C@H](/C=N/c2ccc[nH]2)[C@@H](/C(S)=N\O)[C@@H]1B(O)O

conformer	shape	energy above the lowest (kJ/mol)
1	C1-C2-C4-C5 50°; C2-C4-C5-N6 -175°; C4-C5-N6-H30 56°; C7-C8-C9-N10 134°; C9-N10-C11-C12 -5°; hydrogen bond O24-H···O20 1.87 Å	0.00
2	C1-C2-C4-C5 54°; C2-C4-C5-N6 -176°; C4-C5-N6-H30 79°; C7-C8-C9-N10 126°; C9-N10-C11-C12 151°	25.74
3	C1-C2-C4-C5 177°; C2-C4-C5-N6 71°; C4-C5-N6-H30 167°; C7-C8-C9-N10 126°; C9-N10-C11-C12 2°	29.64
4	C1-C2-C4-C5 -179°; C2-C4-C5-N6 66°; C4-C5-N6-H30 59°; C7-C8-C9-N10 -3°; C9-N10-C11-C12 20°	35.95
5	C1-C2-C4-C5 84°; C2-C4-C5-N6 66°; C4-C5-N6-H30 -49°; C7-C8-C9-N10 -43°; C9-N10-C11-C12 -167°	50.52